# Acidities of CC(=O)NC1CC(OC(C)=O)CCC1=O, calculated (gas phase, 298.15 K, ±0.6 kcal/mol)

{"ion_formed": "CC(=O)[N-]C1CC(OC(C)=O)CCC1=O", "atom": "N", "deprotonation_enthalpy_kcal_per_mol": 351.0}
{"ion_formed": "CC(=O)N[C-]1CC(OC(C)=O)CCC1=O", "atom": "C", "deprotonation_enthalpy_kcal_per_mol": 351.4}
{"ion_formed": "CC(=O)NC1CC(OC(C)=O)C[CH-]C1=O", "atom": "C", "deprotonation_enthalpy_kcal_per_mol": 353.4}
{"ion_formed": "[CH2-]C(=O)OC1CCC(=O)C(NC(C)=O)C1", "atom": "C", "deprotonation_enthalpy_kcal_per_mol": 363.2}
{"ion_formed": "[CH2-]C(=O)NC1CC(OC(C)=O)CCC1=O", "atom": "C", "deprotonation_enthalpy_kcal_per_mol": 372.2}